Tautomers (computed, gas phase, 298.15 K, ±0.5 kcal/mol)

{"tautomer_a": "O=C1C=CC(=O)C(CCO)=C1", "tautomer_b": "O=C1C=CC(O)=CC1=CCO", "delta_h_a_to_b_kcal_per_mol": 6.4, "delta_g_a_to_b_kcal_per_mol": 6.9, "b_at_equilibrium": "<1"}
{"tautomer_a": "O=C1C=CC(=O)C(CCO)=C1", "tautomer_b": "O=C1C=CC(=O)C(=CCO)C1", "delta_h_a_to_b_kcal_per_mol": 5.7, "delta_g_a_to_b_kcal_per_mol": 5.8, "b_at_equilibrium": "<1"}